Distorted molecules, calculated positions (Å) and forces (kJ/mol/Å, ±0.9). Atoms in the order of the SMILES, hydrogens last

# CC(C)/C=C\C=N/c1ccc(Cl)cc1

Energy above the relaxed shape: 181.5 kJ/mol

{"atoms": ["C", "C", "C", "C", "C", "C", "N", "C", "C", "C", "C", "Cl", "C", "C", "H", "H", "H", "H", "H", "H", "H", "H", "H", "H", "H", "H", "H", "H"],
 "positions": [[-1.217, 3.505, -1.676], [-0.053, 2.702, -1.305], [1.081, 3.576, -0.879], [-0.264, 1.74, -0.111], [-0.325, 0.416, -0.048], [0.063, -0.466, -1.175], [0.321, -1.661, -1.177], [0.098, -2.45, 0.069], [-0.798, -3.402, 0.236], [-0.79, -4.203, 1.488], [0.14, -3.869, 2.476], [0.151, -4.719, 3.837], [1.072, -2.879, 2.279], [1.103, -2.155, 1.063], [-1.004, 4.124, -2.469], [-1.594, 4.076, -0.746], [-2.018, 2.835, -1.995], [0.186, 2.08, -2.082], [1.445, 4.314, -1.666], [0.901, 4.223, -0.048], [2.003, 2.993, -0.583], [-0.723, 2.277, 0.839], [-0.629, -0.058, 0.845], [0.201, 0.072, -2.163], [-1.468, -3.625, -0.559], [-1.485, -4.949, 1.638], [1.808, -2.738, 3.015], [1.907, -1.411, 1.026]],
 "forces": [[-269.0, -57.2, 288.0], [93.2, -69.5, 321.8], [310.5, 76.0, -112.1], [-263.6, 252.9, 134.5], [43.9, -70.3, -128.9], [-33.1, 466.0, -91.9], [-66.2, -513.2, 93.9], [453.9, 417.8, -60.0], [-130.4, -317.6, 246.8], [155.3, 341.6, -213.8], [-136.9, 64.6, -353.0], [6.1, -214.8, 358.8], [3.2, 107.5, -234.7], [-65.5, -124.9, 166.9], [49.0, 163.3, -150.2], [46.4, -55.1, -156.5], [-20.4, 15.9, 6.2], [101.5, -114.8, -213.1], [-56.0, -100.2, 49.5], [-70.8, 13.7, 72.5], [-93.2, 39.9, -38.6], [124.6, -83.8, -173.2], [-17.1, -35.0, 83.4], [-0.4, -56.5, 105.5], [-53.1, -25.4, -29.8], [-124.4, -139.0, 23.7], [74.7, 37.1, 77.4], [-62.3, -18.8, -72.9]]}

Bond to hydrogen, length, relaxed length, force on H away from its neighbour:
C1–H15 1.028 1.091 224.3
C1–H16 1.155 1.090 -168.5
C1–H17 1.092 1.089 3.4
C2–H18 1.024 1.090 255.2
C3–H19 1.139 1.089 -117.1
C3–H20 1.068 1.091 76.6
C3–H21 1.130 1.090 -106.7
C4–H22 1.184 1.087 -225.3
C5–H23 1.056 1.082 91.2
C6–H24 1.133 1.086 -118.8
C9–H25 1.063 1.081 61.1
C10–H26 1.031 1.079 188.0
C13–H27 1.050 1.078 111.6
C14–H28 1.096 1.081 -56.0

# CC#C[C@@H](O)/C=C/C1CC1

Energy above the relaxed shape: 799.6 kJ/mol

{"atoms": ["C", "C", "C", "C", "O", "C", "C", "C", "C", "C", "H", "H", "H", "H", "H", "H", "H", "H", "H", "H", "H", "H"],
 "positions": [[-2.278, 3.346, 0.595], [-2.198, 2.049, 0.229], [-1.918, 1.007, -0.184], [-1.659, -0.443, -0.729], [-2.442, -0.864, -1.876], [-0.315, -0.79, -0.797], [0.781, -0.198, -0.027], [1.917, -0.781, -0.185], [2.565, -1.412, 1.186], [2.207, -2.046, -0.021], [-1.579, 3.87, 1.388], [-3.258, 3.341, 1.127], [-2.363, 4.042, -0.088], [-2.295, -1.191, -0.04], [-1.755, -0.054, -2.504], [-0.164, -1.964, -0.981], [0.445, 0.769, 0.34], [2.821, -0.03, -0.444], [1.833, -1.412, 1.94], [3.646, -1.204, 1.497], [3.368, -2.605, -0.521], [1.657, -2.746, -0.198]],
 "forces": [[-115.1, 213.5, 696.1], [96.8, 169.5, 35.9], [123.9, -792.5, -334.5], [-614.5, -28.8, 364.0], [441.0, 547.3, -314.8], [538.3, -282.8, 264.2], [-1176.9, 195.2, -329.6], [1009.4, 646.2, 51.4], [121.5, 137.2, 174.5], [1141.5, -353.2, -170.3], [-73.2, -177.0, -133.3], [30.1, 77.8, -2.0], [-37.4, 295.6, -390.7], [179.0, 159.0, -10.9], [-348.3, -359.8, 107.4], [-23.4, 270.0, -33.5], [110.3, 10.5, 26.1], [-194.1, -161.7, -8.1], [-52.6, -0.4, 105.2], [-183.9, -27.5, -76.0], [-322.5, 199.1, 76.6], [-650.0, -737.3, -97.5]]}

Bond to hydrogen, length, relaxed length, force on H away from its neighbour:
C1–H11 1.180 1.089 -211.6
C1–H12 1.115 1.089 -27.8
C1–H13 0.979 1.088 486.0
C4–H14 1.199 1.091 -200.3
O5–H15 1.234 0.961 -484.8
C6–H16 1.198 1.082 -262.4
C7–H17 1.088 1.085 -15.9
C8–H18 1.203 1.083 -245.0
C9–H19 1.051 1.081 112.1
C9–H20 1.144 1.079 -199.4
C10–H21 1.382 1.080 -379.1
C10–H22 0.908 1.079 981.5

# COCc1ccon1

Energy above the relaxed shape: 516.4 kJ/mol

{"atoms": ["C", "O", "C", "C", "C", "C", "O", "N", "H", "H", "H", "H", "H", "H", "H"],
 "positions": [[1.112, 0.941, -1.771], [1.718, 0.488, -0.411], [0.915, 0.628, 0.638], [-0.251, -0.191, 0.759], [-0.639, -1.401, 0.576], [-1.868, -1.565, 0.709], [-2.416, -0.489, 0.882], [-1.39, 0.564, 0.864], [0.238, 0.64, -1.583], [1.093, 2.016, -1.461], [1.823, 0.859, -2.462], [0.85, 1.865, 0.986], [1.612, 0.398, 1.403], [0.116, -2.354, 0.438], [-2.561, -2.165, 0.77]],
 "forces": [[453.5, 484.1, 662.5], [157.4, -88.7, -436.5], [224.1, 399.9, 282.1], [-326.4, 751.1, -14.8], [1002.5, -1059.4, -182.0], [63.9, 115.2, -25.9], [-239.4, 857.7, 102.6], [-24.0, -144.3, 54.9], [-674.6, -289.3, -90.6], [-30.0, -22.6, -107.6], [193.1, -137.6, -296.3], [-107.4, -292.8, -120.7], [37.9, -70.5, 134.1], [-184.3, 252.8, 27.8], [-546.6, -755.5, 10.5]]}

Bond to hydrogen, length, relaxed length, force on H away from its neighbour:
C1–H9 0.943 1.092 699.3
C1–H10 1.119 1.094 -51.0
C1–H11 0.995 1.085 355.1
C3–H12 1.287 1.094 -308.7
C3–H13 1.060 1.088 137.0
C5–H14 1.224 1.075 -313.7
C6–H15 0.919 1.075 906.4